Computed bond dissociation enthalpies (gas phase, 298.15 K, machine-learned potential, ±0.6 kcal/mol):

O=[N+]([O-])C1CN1c1ccccc1

| bond | radicals formed | bond dissociation enthalpy (kcal/mol) |
| --- | --- | --- |
| C-N | O=[N+]([O-])C1C[N]1 + [c]1ccccc1 | 96.9 |
| C-H | O=[N+]([O-])[C]1CN1c1ccccc1 + [H] | 105.9 |
| C-H | O=[N+]([O-])C1[CH]N1c1ccccc1 + [H] | 104.5 |
| C-H | O=[N+]([O-])C1CN1c1[c]cccc1 + [H] | 113.9 |
| C-H | O=[N+]([O-])C1CN1c1c[c]ccc1 + [H] | 112.9 |
| C-H | O=[N+]([O-])C1CN1c1cc[c]cc1 + [H] | 113.6 |
| C-N | O=[N+][O-] + [CH]1CN1c1ccccc1 | 65.2 |

CN(CC1CO1)C(=O)Cc1ccc(C#N)cc1

| bond | radicals formed | bond dissociation enthalpy (kcal/mol) |
| --- | --- | --- |
| C-N | [CH3] + N#Cc1ccc(CC(=O)[N]CC2CO2)cc1 | 91.7 |
| C-N | C[N]C(=O)Cc1ccc(C#N)cc1 + [CH2]C1CO1 | 88.6 |
| C-C | [CH2]N(C)C(=O)Cc1ccc(C#N)cc1 + [CH]1CO1 | 89.4 |
| C-N | C[N]CC1CO1 + N#Cc1ccc(C[C]=O)cc1 | 93.2 |
| C-C | CN([C]=O)CC1CO1 + [CH2]c1ccc(C#N)cc1 | 73.2 |
| C-C | [CH2]C(=O)N(C)CC1CO1 + N#Cc1cc[c]cc1 | 100.5 |
| C-C | CN(CC1CO1)C(=O)Cc1cc[c]cc1 + [C]#N | 133.9 |
| C-H | [CH2]N(CC1CO1)C(=O)Cc1ccc(C#N)cc1 + [H] | 93.8 |
| C-H | CN([CH]C1CO1)C(=O)Cc1ccc(C#N)cc1 + [H] | 95.0 |
| C-H | CN(C[C]1CO1)C(=O)Cc1ccc(C#N)cc1 + [H] | 103.1 |
| C-H | CN(CC1[CH]O1)C(=O)Cc1ccc(C#N)cc1 + [H] | 104.2 |
| C-H | CN(CC1CO1)C(=O)[CH]c1ccc(C#N)cc1 + [H] | 87.9 |
| C-H | CN(CC1CO1)C(=O)Cc1[c]cc(C#N)cc1 + [H] | 113.1 |
| C-H | CN(CC1CO1)C(=O)Cc1c[c]c(C#N)cc1 + [H] | 114.4 |